## Computed conformers (isolated molecules, atoms numbered as in the SMILES, hydrogens last, ±0.4 kJ/mol)

### CP(C)[C@H]1[C@H]2[C@H](CCl)[C@H]21

conformer: shape, ΔE (kJ/mol)
- 1: C1-P2-C4-C5 95°; C5-C6-C7-Cl8 -152°, 0.00
- 2: C1-P2-C4-C5 95°; C5-C6-C7-Cl8 -35°, 0.10
- 3: C1-P2-C4-C5 -91°; C5-C6-C7-Cl8 -154°, 17.17

### CP(C)[C@H]1[C@H]2[C@@H](CCl)[C@H]21

- 1: C1-P2-C4-C5 87°; C5-C6-C7-Cl8 -79°, 0.00
- 2: C1-P2-C4-C5 -177°; C5-C6-C7-Cl8 -76°, 0.13

### CP(C)[C@H]1[C@H]2[C@@H](Cl)[C@H]21

- 1: C1-P2-C4-C5 92°, 0.00
- 2: C1-P2-C4-C5 11°, 16.69

18
CP(C)[C@H]1[C@H]2[C@@H](Cl)[C@H]21 conformer 1, 0.00 kJ/mol
C -0.8559 1.1423 1.8049
P 0.1702 1.1682 0.2786
C 1.8203 0.9159 1.0510
C -0.1049 -0.5987 -0.1759
C -1.1839 -1.1272 -1.0708
C -0.7182 -0.6907 -2.3977
Cl -0.7332 1.0001 -2.9660
C 0.2787 -1.2500 -1.4693
H -0.6175 0.2914 2.4466
H -0.6919 2.0624 2.3651
H -1.9097 1.0984 1.5322
H 2.5560 0.7159 0.2729
H 2.1198 1.8249 1.5714
H 1.8185 0.0864 1.7616
H 0.0736 -1.2516 0.6821
H -1.8816 -1.9178 -0.8549
H -0.9976 -1.3219 -3.2295
H 0.8572 -2.1479 -1.6022

18
CP(C)[C@H]1[C@H]2[C@@H](Cl)[C@H]21 conformer 2, 16.69 kJ/mol
C -0.1505 -2.0964 0.5025
P -0.0786 -1.1775 -1.0810
C 1.6814 -0.6775 -1.1781
C -0.9609 0.4175 -0.6934
C -1.4233 1.0105 0.6055
C -0.2073 1.6320 1.1503
Cl 1.1653 0.7729 1.9169
C -0.4474 1.7697 -0.2938
H 0.3408 -3.0582 0.3542
H 0.3164 -1.5758 1.3339
H -1.1958 -2.2924 0.7399
H 1.7946 0.0287 -2.0003
H 2.0617 -0.2299 -0.2642
H 2.2682 -1.5637 -1.4201
H -1.7407 0.5271 -1.4462
H -2.4339 1.2891 0.8531
H -0.3661 2.5277 1.7345
H -0.6240 2.6963 -0.8136

### CP(C)[C@H]1[C@H]2[C@@H](c3ccc(C#N)cc3)[C@H]21

- 1: C1-P2-C4-C5 -169°; C5-C6-C7-C8 -54°, 0.00
- 2: C1-P2-C4-C5 -162°; C5-C6-C7-C8 -56°, 0.07
- 3: C1-P2-C4-C5 -157°; C5-C6-C7-C8 -58°, 0.21
- 4: C1-P2-C4-C5 178°; C5-C6-C7-C8 -47°, 0.38

### CP(C)[C@@H]1[C@H]2[C@H](c3ccc(C#N)cc3)[C@H]21

- 1: C1-P2-C4-C5 164°; C5-C6-C7-C8 145°, 0.00
- 2: C1-P2-C4-C5 165°; C5-C6-C7-C8 41°, 9.04
- 3: C1-P2-C4-C5 165°; C5-C6-C7-C8 -125°, 9.28
- 4: C1-P2-C4-C5 43°; C5-C6-C7-C8 58°, 16.28

### CP(C)[C@H]1[C@H]2[C@H](c3ccc([N+](=O)[O-])cc3)[C@H]21

- 1: C1-P2-C4-C5 94°; C5-C6-C7-C8 -35°; C9-C10-N11-O12 0°, 0.00
- 2: C1-P2-C4-C5 94°; C5-C6-C7-C8 72°; C9-C10-N11-O12 -1°, 8.38
- 3: C1-P2-C4-C5 94°; C5-C6-C7-C8 -127°; C9-C10-N11-O12 180°, 8.60
- 4: C1-P2-C4-C5 -91°; C5-C6-C7-C8 145°; C9-C10-N11-O12 180°, 18.65